Heats of reaction (computed, gas phase, 298.15 K, ±1.7 to 5 kJ/mol):

reaction: type; reaction enthalpy (kJ/mol)
NC(=O)N1CCC(Cc2ccccc2)CC1 + O[N+](=O)[O-] ⇌ NC(=O)N1CCC(Cc2ccc([N+](=O)[O-])cc2)CC1 + O: nitration of the aromatic ring with nitric acid; -129.6
CCOC(=O)C(O)C(N)=O + O ⇌ CCOC(=O)C(O)C(=O)O + N: hydrolysis of the C(=O)-N bond; 18.4
CC(C)N(C(=O)Nc1ccccc1)c1ccc2ccncc2c1 + O[N+](=O)[O-] ⇌ CC(C)N(C(=O)Nc1ccccc1)c1ccc2c([N+](=O)[O-])cncc2c1 + O: nitration of the aromatic ring with nitric acid; -104.6
C[SiH2]C + ClCl ⇌ C[SiH2]CCl + Cl: chlorination of a saturated carbon; -103.2